Geometry, calculated (gas phase, Å, at the energy minimum)

25
C10H12FNO
H 2.6225 -0.9196 -0.2042
H 1.5662 2.2111 -0.8673
H 2.1667 2.0084 -2.5297
H -1.8096 0.3910 3.6807
H 3.1499 1.4983 -1.1275
C 2.1425 1.5704 -1.5369
H -1.0129 -1.3256 -1.4801
H 0.9905 -2.5183 -1.1330
N -2.0201 1.6998 2.1107
C 1.4911 0.2157 -1.5882
H -1.3130 -2.4889 -0.1885
C -0.7961 -1.5625 -0.4402
C -1.5639 0.8094 -0.0756
C -1.3528 -0.5952 1.8297
C 1.5811 -0.6117 -0.3269
C -1.2588 -0.4441 0.4477
H -1.1246 -1.5438 2.2948
H 1.3430 0.0153 0.5345
C -1.9347 1.8361 0.7857
C -1.7325 0.4921 2.6059
F 0.9385 -2.5101 0.8717
O 0.9222 -0.1888 -2.5801
C 0.6976 -1.8403 -0.3326
H -1.5171 0.9857 -1.1425
H -2.1756 2.8156 0.3920

Structure: CC(=O)C[C@@H](F)Cc1ccncc1

24
C8H10B2O4
H 0.2604 1.0933 2.7263
C 0.0428 0.2393 2.0979
O 1.2250 4.4013 -0.6324
H -0.9335 -3.7879 -2.3061
C 0.5181 2.0396 -1.1455
O 0.9855 3.8670 -2.8947
O -0.7298 -2.9846 -1.8224
C -0.5148 -1.9665 0.4673
H 0.2796 1.2899 -1.8947
H 0.6932 2.4578 0.8875
H 1.4570 5.2453 -1.0245
B 0.9194 3.4750 -1.5841
H -0.3295 -1.0763 3.7504
C -0.2884 -0.9806 2.6745
O -1.1662 -4.4232 -0.0382
H -0.8171 -3.0149 2.3368
B -0.8171 -3.1770 -0.4772
H 0.7571 3.1701 -3.5086
H -0.1392 -0.6464 -1.1641
C 0.1005 0.3848 0.7090
C 0.4567 1.6948 0.1523
C -0.1810 -0.7296 -0.0868
H -1.2145 -4.4984 0.9139
C -0.5641 -2.0730 1.8635

Structure: OB(O)/C=C/c1cccc(B(O)O)c1

24
C8H10B2O4
C -0.1441 0.4722 0.3093
C 0.6233 -1.0933 1.9578
C 0.9131 -0.2221 0.9027
H 0.3915 -1.0256 -1.4643
C -0.6868 -1.2879 2.3761
B 1.9968 -0.1407 -2.1405
C -1.4718 0.2855 0.7063
O 0.7800 -0.7440 -2.2951
H 1.4320 -1.6227 2.4447
H 0.0971 1.1973 -0.4597
C 2.7614 0.0620 -0.7913
O 2.6349 0.2830 -3.2672
H -4.5100 1.5533 0.1116
C -1.7269 -0.6064 1.7537
B -2.6495 1.0429 0.0051
H -2.7461 -0.7532 2.0835
O -2.5401 1.6401 -1.2178
H 3.0279 0.0339 1.2851
H -1.6969 1.4956 -1.6480
O -3.8514 1.0969 0.6394
C 2.3104 -0.0299 0.4726
H 2.1253 0.0853 -4.0561
H 3.8255 0.2473 -0.8966
H -0.8955 -1.9693 3.1887

Structure: OB(O)/C=C\c1cccc(B(O)O)c1

11
C2H6BBrS
H -0.1742 1.3407 0.2341
S -0.4739 -0.8891 -0.6238
B 1.4838 1.1323 -1.1082
C -1.4077 -1.1725 0.8890
H 1.0710 0.2654 0.8170
H 2.1819 2.0438 -0.8120
C 0.4911 0.5253 -0.0768
H -2.0463 -2.0351 0.7159
Br 1.6460 0.4889 -2.8845
H -0.7406 -1.3872 1.7217
H -2.0309 -0.3126 1.1275

Structure: CSCBBr